# Computed conformers (isolated molecules, atoms numbered as in the SMILES, hydrogens last, ±0.4 kJ/mol)

## CO[C@@H]1C[C@@]1(NC(C)=O)C(=O)c1cc(C)cs1

{"conformer": "1", "shape": "C1-O2-C3-C4 -81°; C4-C5-N6-C7 67°; C5-N6-C7-C8 -175°; C4-C5-C10-O11 22°; C5-C10-C12-C13 178°", "delta_e_kj_per_mol": 0.0}
{"conformer": "2", "shape": "C1-O2-C3-C4 -82°; C4-C5-N6-C7 67°; C5-N6-C7-C8 -173°; C4-C5-C10-O11 22°; C5-C10-C12-C13 178°", "delta_e_kj_per_mol": 0.5}
{"conformer": "3", "shape": "C1-O2-C3-C4 -83°; C4-C5-N6-C7 74°; C5-N6-C7-C8 -174°; C4-C5-C10-O11 20°; C5-C10-C12-C13 -9°", "delta_e_kj_per_mol": 4.2}
{"conformer": "4", "shape": "C1-O2-C3-C4 -84°; C4-C5-N6-C7 49°; C5-N6-C7-C8 -166°; C4-C5-C10-O11 46°; C5-C10-C12-C13 27°", "delta_e_kj_per_mol": 5.5}
{"conformer": "5", "shape": "C1-O2-C3-C4 165°; C4-C5-N6-C7 54°; C5-N6-C7-C8 -169°; C4-C5-C10-O11 40°; C5-C10-C12-C13 31°", "delta_e_kj_per_mol": 7.1}

## CO[C@@H]1C[C@]1(NC(C)=O)C(=O)c1cc(C)cs1

{"conformer": "1", "shape": "C1-O2-C3-C4 -82°; C4-C5-N6-C7 109°; C5-N6-C7-C8 179°; C4-C5-C10-O11 27°; C5-C10-C12-C13 14°", "delta_e_kj_per_mol": 0.0}
{"conformer": "2", "shape": "C1-O2-C3-C4 163°; C4-C5-N6-C7 -59°; C5-N6-C7-C8 -176°; C4-C5-C10-O11 -140°; C5-C10-C12-C13 15°", "delta_e_kj_per_mol": 0.3}
{"conformer": "3", "shape": "C1-O2-C3-C4 -78°; C4-C5-N6-C7 -76°; C5-N6-C7-C8 13°; C4-C5-C10-O11 28°; C5-C10-C12-C13 17°", "delta_e_kj_per_mol": 6.8}
{"conformer": "4", "shape": "C1-O2-C3-C4 -81°; C4-C5-N6-C7 -66°; C5-N6-C7-C8 -174°; C4-C5-C10-O11 -148°; C5-C10-C12-C13 23°", "delta_e_kj_per_mol": 6.8}
{"conformer": "5", "shape": "C1-O2-C3-C4 -78°; C4-C5-N6-C7 -79°; C5-N6-C7-C8 8°; C4-C5-C10-O11 24°; C5-C10-C12-C13 17°", "delta_e_kj_per_mol": 7.1}

## CO[C@@H]1C[C@]1(NS(=O)(=O)c1[nH]c(C(F)(F)F)nc1F)[N+](=O)[O-]

{"conformer": "1", "shape": "C1-O2-C3-C4 158°; C4-C5-N6-S7 -68°; C5-N6-S7-O8 54°; N6-S7-C10-N11 103°; N11-C12-C13-F14 118°", "delta_e_kj_per_mol": 0.0}
{"conformer": "2", "shape": "C1-O2-C3-C4 159°; C4-C5-N6-S7 -68°; C5-N6-S7-O8 56°; N6-S7-C10-N11 103°; N11-C12-C13-F14 -6°", "delta_e_kj_per_mol": 0.0}
{"conformer": "3", "shape": "C1-O2-C3-C4 158°; C4-C5-N6-S7 124°; C5-N6-S7-O8 -131°; N6-S7-C10-N11 -66°; N11-C12-C13-F14 -2°; hydrogen bond N11-H···O21 1.97 Å", "delta_e_kj_per_mol": 2.9}
{"conformer": "4", "shape": "C1-O2-C3-C4 -78°; C4-C5-N6-S7 -69°; C5-N6-S7-O8 55°; N6-S7-C10-N11 104°; N11-C12-C13-F14 -4°", "delta_e_kj_per_mol": 4.5}

## CO[C@@H]1C[C@H]1B(O)O

{"conformer": "1", "shape": "C1-O2-C3-C4 -85°; C4-C5-B6-O7 29°; C5-B6-O7-H16 179°; C5-B6-O8-H17 -1°", "delta_e_kj_per_mol": 0.0}
{"conformer": "2", "shape": "C1-O2-C3-C4 151°; C4-C5-B6-O7 30°; C5-B6-O7-H16 179°; C5-B6-O8-H17 -179°", "delta_e_kj_per_mol": 10.2}
{"conformer": "3", "shape": "C1-O2-C3-C4 152°; C4-C5-B6-O7 26°; C5-B6-O7-H16 -4°; C5-B6-O8-H17 1°", "delta_e_kj_per_mol": 12.1}
{"conformer": "4", "shape": "C1-O2-C3-C4 -83°; C4-C5-B6-O7 -145°; C5-B6-O7-H16 180°; C5-B6-O8-H17 180°", "delta_e_kj_per_mol": 12.6}